**Computed effects of one substituent (gas phase, 298.15 K, ±0.03 eV)**

**Bond dissociation enthalpy**

| substituent | molecule | product | bond dissociation enthalpy (eV) |
| --- | --- | --- | --- |
| dimethylamino | CN(C)CC(C#N)c1ccc(F)cc1 | CN(C)C[CH]c1ccc(F)cc1 + [C]#N | 4.623 |
| H | CC(C#N)c1ccc(F)cc1 | C[CH]c1ccc(F)cc1 + [C]#N | 4.627 |
| formyl | N#CC(CC=O)c1ccc(F)cc1 | [C]#N + O=CC[CH]c1ccc(F)cc1 | 4.645 |
| ethyl | CCCC(C#N)c1ccc(F)cc1 | CCC[CH]c1ccc(F)cc1 + [C]#N | 4.687 |
| 4-methylphenyl | Cc1ccc(CC(C#N)c2ccc(F)cc2)cc1 | Cc1ccc(C[CH]c2ccc(F)cc2)cc1 + [C]#N | 4.713 |
| 4-aminophenyl | N#CC(Cc1ccc(N)cc1)c1ccc(F)cc1 | [C]#N + Nc1ccc(C[CH]c2ccc(F)cc2)cc1 | 4.726 |

| substituent | molecule | product | bond dissociation enthalpy (eV) |
| --- | --- | --- | --- |
| ethyl | CCc1nc2ccc(NC(C)=O)cc2[nH]1 | CCc1nc2[c]cc(NC(C)=O)cc2[nH]1 + [H] | 4.959 |
| dimethylamino | CC(=O)Nc1ccc2nc(N(C)C)[nH]c2c1 | CC(=O)Nc1c[c]c2nc(N(C)C)[nH]c2c1 + [H] | 4.962 |
| tert-butyl | CC(=O)Nc1ccc2nc(C(C)(C)C)[nH]c2c1 | CC(=O)Nc1c[c]c2nc(C(C)(C)C)[nH]c2c1 + [H] | 4.962 |
| hydroxymethyl | CC(=O)Nc1ccc2nc(CO)[nH]c2c1 | CC(=O)Nc1c[c]c2nc(CO)[nH]c2c1 + [H] | 4.962 |
| aminomethyl | CC(=O)Nc1ccc2nc(CN)[nH]c2c1 | CC(=O)Nc1c[c]c2nc(CN)[nH]c2c1 + [H] | 4.963 |
| isopropyl | CC(=O)Nc1ccc2nc(C(C)C)[nH]c2c1 | CC(=O)Nc1c[c]c2nc(C(C)C)[nH]c2c1 + [H] | 4.964 |
| cyclopropyl | CC(=O)Nc1ccc2nc(C3CC3)[nH]c2c1 | CC(=O)Nc1c[c]c2nc(C3CC3)[nH]c2c1 + [H] | 4.964 |
| methyl | CC(=O)Nc1ccc2nc(C)[nH]c2c1 | CC(=O)Nc1c[c]c2nc(C)[nH]c2c1 + [H] | 4.966 |
| amino | CC(=O)Nc1ccc2nc(N)[nH]c2c1 | CC(=O)Nc1c[c]c2nc(N)[nH]c2c1 + [H] | 4.966 |
| acetamido | CC(=O)Nc1ccc2nc(NC(C)=O)[nH]c2c1 | CC(=O)Nc1c[c]c2nc(NC(C)=O)[nH]c2c1 + [H] | 4.966 |
| methoxy | COc1nc2ccc(NC(C)=O)cc2[nH]1 | COc1nc2[c]cc(NC(C)=O)cc2[nH]1 + [H] | 4.967 |
| methylthio | CSc1nc2ccc(NC(C)=O)cc2[nH]1 | CSc1nc2[c]cc(NC(C)=O)cc2[nH]1 + [H] | 4.969 |
| H | CC(=O)Nc1ccc2nc[nH]c2c1 | CC(=O)Nc1c[c]c2nc[nH]c2c1 + [H] | 4.970 |
| hydroxy | CC(=O)Nc1ccc2nc(O)[nH]c2c1 | CC(=O)Nc1c[c]c2nc(O)[nH]c2c1 + [H] | 4.971 |
| vinyl | C=Cc1nc2ccc(NC(C)=O)cc2[nH]1 | C=Cc1nc2[c]cc(NC(C)=O)cc2[nH]1 + [H] | 4.972 |
| mercapto | CC(=O)Nc1ccc2nc(S)[nH]c2c1 | CC(=O)Nc1c[c]c2nc(S)[nH]c2c1 + [H] | 4.975 |
| carbamoyl | CC(=O)Nc1ccc2nc(C(N)=O)[nH]c2c1 | CC(=O)Nc1c[c]c2nc(C(N)=O)[nH]c2c1 + [H] | 4.975 |
| acetoxy | CC(=O)Nc1ccc2nc(OC(C)=O)[nH]c2c1 | CC(=O)Nc1c[c]c2nc(OC(C)=O)[nH]c2c1 + [H] | 4.975 |
| acetyl | CC(=O)Nc1ccc2nc(C(C)=O)[nH]c2c1 | CC(=O)Nc1c[c]c2nc(C(C)=O)[nH]c2c1 + [H] | 4.978 |
| ethynyl | C#Cc1nc2ccc(NC(C)=O)cc2[nH]1 | C#Cc1nc2[c]cc(NC(C)=O)cc2[nH]1 + [H] | 4.980 |
| methoxycarbonyl | COC(=O)c1nc2ccc(NC(C)=O)cc2[nH]1 | COC(=O)c1nc2[c]cc(NC(C)=O)cc2[nH]1 + [H] | 4.981 |
| fluoro | CC(=O)Nc1ccc2nc(F)[nH]c2c1 | CC(=O)Nc1c[c]c2nc(F)[nH]c2c1 + [H] | 4.983 |
| chloro | CC(=O)Nc1ccc2nc(Cl)[nH]c2c1 | CC(=O)Nc1c[c]c2nc(Cl)[nH]c2c1 + [H] | 4.984 |
| bromo | CC(=O)Nc1ccc2nc(Br)[nH]c2c1 | CC(=O)Nc1c[c]c2nc(Br)[nH]c2c1 + [H] | 4.984 |
| formyl | CC(=O)Nc1ccc2nc(C=O)[nH]c2c1 | CC(=O)Nc1c[c]c2nc(C=O)[nH]c2c1 + [H] | 4.985 |
| carboxy | CC(=O)Nc1ccc2nc(C(=O)O)[nH]c2c1 | CC(=O)Nc1c[c]c2nc(C(=O)O)[nH]c2c1 + [H] | 4.987 |
| methylsulfonyl | CC(=O)Nc1ccc2nc(S(C)(=O)=O)[nH]c2c1 | CC(=O)Nc1c[c]c2nc(S(C)(=O)=O)[nH]c2c1 + [H] | 4.988 |
| trifluoromethyl | CC(=O)Nc1ccc2nc(C(F)(F)F)[nH]c2c1 | CC(=O)Nc1c[c]c2nc(C(F)(F)F)[nH]c2c1 + [H] | 4.990 |
| cyano | CC(=O)Nc1ccc2nc(C#N)[nH]c2c1 | CC(=O)Nc1c[c]c2nc(C#N)[nH]c2c1 + [H] | 4.995 |
| nitro | CC(=O)Nc1ccc2nc([N+](=O)[O-])[nH]c2c1 | CC(=O)Nc1c[c]c2nc([N+](=O)[O-])[nH]c2c1 + [H] | 5.003 |

**Hydrolysis of the C(=O)-O bond with O**

| substituent | molecule | product | reaction enthalpy (eV) |
| --- | --- | --- | --- |
| cyano | N#CCOC(=O)c1cccc(C#N)c1 | N#CCO + N#Cc1cccc(C(=O)O)c1 | 0.077 |
| nitro | N#CCOC(=O)c1cccc([N+](=O)[O-])c1 | N#CCO + O=C(O)c1cccc([N+](=O)[O-])c1 | 0.079 |
| trifluoromethyl | N#CCOC(=O)c1cccc(C(F)(F)F)c1 | N#CCO + O=C(O)c1cccc(C(F)(F)F)c1 | 0.090 |
| formyl | N#CCOC(=O)c1cccc(C=O)c1 | N#CCO + O=Cc1cccc(C(=O)O)c1 | 0.093 |
| methylsulfonyl | CS(=O)(=O)c1cccc(C(=O)OCC#N)c1 | CS(=O)(=O)c1cccc(C(=O)O)c1 + N#CCO | 0.095 |
| carbamoyl | N#CCOC(=O)c1cccc(C(N)=O)c1 | N#CCO + NC(=O)c1cccc(C(=O)O)c1 | 0.095 |
| carboxy | N#CCOC(=O)c1cccc(C(=O)O)c1 | N#CCO + O=C(O)c1cccc(C(=O)O)c1 | 0.096 |
| chloro | N#CCOC(=O)c1cccc(Cl)c1 | N#CCO + O=C(O)c1cccc(Cl)c1 | 0.096 |
| acetyl | CC(=O)c1cccc(C(=O)OCC#N)c1 | CC(=O)c1cccc(C(=O)O)c1 + N#CCO | 0.097 |
| bromo | N#CCOC(=O)c1cccc(Br)c1 | N#CCO + O=C(O)c1cccc(Br)c1 | 0.097 |
| fluoro | N#CCOC(=O)c1cccc(F)c1 | N#CCO + O=C(O)c1cccc(F)c1 | 0.099 |
| ethynyl | C#Cc1cccc(C(=O)OCC#N)c1 | C#Cc1cccc(C(=O)O)c1 + N#CCO | 0.100 |
| acetamido | CC(=O)Nc1cccc(C(=O)OCC#N)c1 | CC(=O)Nc1cccc(C(=O)O)c1 + N#CCO | 0.103 |
| mercapto | N#CCOC(=O)c1cccc(S)c1 | N#CCO + O=C(O)c1cccc(S)c1 | 0.104 |
| hydroxy | N#CCOC(=O)c1cccc(O)c1 | N#CCO + O=C(O)c1cccc(O)c1 | 0.104 |
| hydroxymethyl | N#CCOC(=O)c1cccc(CO)c1 | N#CCO + O=C(O)c1cccc(CO)c1 | 0.106 |
| methylthio | CSc1cccc(C(=O)OCC#N)c1 | CSc1cccc(C(=O)O)c1 + N#CCO | 0.107 |
| H | N#CCOC(=O)c1ccccc1 | N#CCO + O=C(O)c1ccccc1 | 0.109 |
| methoxy | COc1cccc(C(=O)OCC#N)c1 | COc1cccc(C(=O)O)c1 + N#CCO | 0.109 |
| vinyl | C=Cc1cccc(C(=O)OCC#N)c1 | C=Cc1cccc(C(=O)O)c1 + N#CCO | 0.110 |
| phenyl | N#CCOC(=O)c1cccc(-c2ccccc2)c1 | N#CCO + O=C(O)c1cccc(-c2ccccc2)c1 | 0.111 |
| aminomethyl | N#CCOC(=O)c1cccc(CN)c1 | N#CCO + NCc1cccc(C(=O)O)c1 | 0.113 |
| methyl | Cc1cccc(C(=O)OCC#N)c1 | Cc1cccc(C(=O)O)c1 + N#CCO | 0.113 |
| isopropyl | CC(C)c1cccc(C(=O)OCC#N)c1 | CC(C)c1cccc(C(=O)O)c1 + N#CCO | 0.113 |
| cyclopropyl | N#CCOC(=O)c1cccc(C2CC2)c1 | N#CCO + O=C(O)c1cccc(C2CC2)c1 | 0.113 |
| ethyl | CCc1cccc(C(=O)OCC#N)c1 | CCc1cccc(C(=O)O)c1 + N#CCO | 0.113 |
| tert-butyl | CC(C)(C)c1cccc(C(=O)OCC#N)c1 | CC(C)(C)c1cccc(C(=O)O)c1 + N#CCO | 0.115 |
| amino | N#CCOC(=O)c1cccc(N)c1 | N#CCO + Nc1cccc(C(=O)O)c1 | 0.115 |
| dimethylamino | CN(C)c1cccc(C(=O)OCC#N)c1 | CN(C)c1cccc(C(=O)O)c1 + N#CCO | 0.120 |